Bonds broken and formed, calculated (gas phase, 298.15 K, bond dissociation enthalpies in kJ/mol, machine-learned potential, ±2 kJ/mol)

CC(=O)Nc1cccc(OCN)c1 + hydrogen chloride (Cl) -> CC(=O)Nc1cccc(OC(N)Cl)c1 + hydrogen ([H][H])
Broken: C-H in CC(=O)Nc1cccc(OCN)c1 404, Cl-H in hydrogen chloride (Cl) 431
Formed: C-Cl in CC(=O)Nc1cccc(OC(N)Cl)c1 344, H-H in hydrogen ([H][H]) 435
ΔH = 835 - 779 = 56 kJ/mol